Geometry and vibrations of O=[N+]([O-])C/C(=N\O)c1ccc(F)cc1, C8H7FN2O3, calculated (gas phase, Å, at the energy minimum):

21
O=[N+]([O-])C/C(=N\O)c1ccc(F)cc1 C8H7FN2O3
C -2.8006 0.5932 1.4076
C 1.4094 0.1375 -1.5630
H -3.1748 -1.4736 1.7980
H 1.7460 -0.5312 -2.3471
C -0.7845 1.1516 0.2707
C -1.9691 1.5583 0.8718
F -3.9499 0.9757 1.9819
H -1.0387 -2.1939 0.7245
C -0.4407 -0.1999 0.2143
N 1.4016 -1.6682 0.0590
O 2.6125 1.4220 -0.0397
H -2.2449 2.6001 0.9333
O 2.5851 -1.9336 -0.6283
C -1.3039 -1.1479 0.7706
H 0.7037 0.8598 -1.9636
O 3.4813 1.0915 -2.0009
C -2.4911 -0.7559 1.3703
C 0.8286 -0.6181 -0.4046
H -0.1100 1.9001 -0.1211
N 2.6144 0.9396 -1.1607
H 2.9256 -2.7071 -0.1730

Frequencies (harmonic, cm-1): 38, 45, 53, 82, 129, 180, 241, 286, 332, 363, 384, 421, 428, 441, 476, 531, 584, 596, 606, 647, 727, 745, 822, 830, 851, 868, 931, 956, 963, 982, 1010, 1034, 1097, 1118, 1180, 1240, 1271, 1302, 1319, 1327, 1356, 1401, 1430, 1441, 1476, 1558, 1621, 1633, 1658, 1675, 3112, 3182, 3194, 3206, 3220, 3221, 3842
Zero-point energy: 392.7 kJ/mol
Entropy at 298.15 K (vibrations below 60 cm^-1 counted as 60): 463.4 J/(mol K)
Rotational constants (GHz): 1.587, 0.360, 0.307